## Effects of one substituent, calculated (gas phase, 298.15 K, ±0.5 kcal/mol)

### Bond dissociation enthalpy

{"substituent": "hydroxymethyl", "molecule": "OCCNc1cccc(C(F)(F)F)c1", "product": "OCCNc1c[c]cc(C(F)(F)F)c1 + [H]", "bond_dissociation_enthalpy_kcal_per_mol": 112.9}
{"substituent": "methylthio", "molecule": "CSCNc1cccc(C(F)(F)F)c1", "product": "CSCNc1c[c]cc(C(F)(F)F)c1 + [H]", "bond_dissociation_enthalpy_kcal_per_mol": 113.0}
{"substituent": "ethynyl", "molecule": "C#CCNc1cccc(C(F)(F)F)c1", "product": "C#CCNc1c[c]cc(C(F)(F)F)c1 + [H]", "bond_dissociation_enthalpy_kcal_per_mol": 113.1}
{"substituent": "carbamoyl", "molecule": "NC(=O)CNc1cccc(C(F)(F)F)c1", "product": "NC(=O)CNc1c[c]cc(C(F)(F)F)c1 + [H]", "bond_dissociation_enthalpy_kcal_per_mol": 113.3}
{"substituent": "H", "molecule": "CNc1cccc(C(F)(F)F)c1", "product": "CNc1c[c]cc(C(F)(F)F)c1 + [H]", "bond_dissociation_enthalpy_kcal_per_mol": 113.0}
{"substituent": "methoxy", "molecule": "COCNc1cccc(C(F)(F)F)c1", "product": "COCNc1c[c]cc(C(F)(F)F)c1 + [H]", "bond_dissociation_enthalpy_kcal_per_mol": 112.9}
{"substituent": "cyano", "molecule": "N#CCNc1cccc(C(F)(F)F)c1", "product": "N#CCNc1c[c]cc(C(F)(F)F)c1 + [H]", "bond_dissociation_enthalpy_kcal_per_mol": 113.4}
{"substituent": "formyl", "molecule": "O=CCNc1cccc(C(F)(F)F)c1", "product": "O=CCNc1c[c]cc(C(F)(F)F)c1 + [H]", "bond_dissociation_enthalpy_kcal_per_mol": 113.1}

{"substituent": "methylthio", "molecule": "CSCCC(Br)c1cccs1", "product": "[CH2]CSC + Br[CH]c1cccs1", "bond_dissociation_enthalpy_kcal_per_mol": 76.2}
{"substituent": "acetyl", "molecule": "CC(=O)CCC(Br)c1cccs1", "product": "[CH2]CC(C)=O + Br[CH]c1cccs1", "bond_dissociation_enthalpy_kcal_per_mol": 77.3}
{"substituent": "vinyl", "molecule": "C=CCCC(Br)c1cccs1", "product": "[CH2]CC=C + Br[CH]c1cccs1", "bond_dissociation_enthalpy_kcal_per_mol": 77.3}
{"substituent": "trimethylsilyl", "molecule": "C[Si](C)(C)CCC(Br)c1cccs1", "product": "[CH2]C[Si](C)(C)C + Br[CH]c1cccs1", "bond_dissociation_enthalpy_kcal_per_mol": 74.7}
{"substituent": "H", "molecule": "CCC(Br)c1cccs1", "product": "[CH2]C + Br[CH]c1cccs1", "bond_dissociation_enthalpy_kcal_per_mol": 76.0}
{"substituent": "4-methoxyphenyl", "molecule": "COc1ccc(CCC(Br)c2cccs2)cc1", "product": "[CH2]Cc1ccc(OC)cc1 + Br[CH]c1cccs1", "bond_dissociation_enthalpy_kcal_per_mol": 78.2}
{"substituent": "propargyl", "molecule": "C#CCCCC(Br)c1cccs1", "product": "C#CCC[CH2] + Br[CH]c1cccs1", "bond_dissociation_enthalpy_kcal_per_mol": 76.6}

### Proton affinity

{"substituent": "chloro", "molecule": "C#Cc1ccc(Cl)cn1", "product": "C#Cc1ccc(Cl)c[nH+]1", "proton_affinity_kcal_per_mol": 217.4}
{"substituent": "methylthio", "molecule": "C#Cc1ccc(SC)cn1", "product": "C#Cc1ccc(SC)c[nH+]1", "proton_affinity_kcal_per_mol": 225.1}
{"substituent": "acetamido", "molecule": "C#Cc1ccc(NC(C)=O)cn1", "product": "C#Cc1ccc(NC(C)=O)c[nH+]1", "proton_affinity_kcal_per_mol": 227.0}
{"substituent": "nitro", "molecule": "C#Cc1ccc([N+](=O)[O-])cn1", "product": "C#Cc1ccc([N+](=O)[O-])c[nH+]1", "proton_affinity_kcal_per_mol": 209.9}
{"substituent": "methoxycarbonyl", "molecule": "C#Cc1ccc(C(=O)OC)cn1", "product": "C#Cc1ccc(C(=O)OC)c[nH+]1", "proton_affinity_kcal_per_mol": 221.3}
{"substituent": "carbamoyl", "molecule": "C#Cc1ccc(C(N)=O)cn1", "product": "C#Cc1ccc(C(N)=O)c[nH+]1", "proton_affinity_kcal_per_mol": 220.4}
{"substituent": "methyl", "molecule": "C#Cc1ccc(C)cn1", "product": "C#Cc1ccc(C)c[nH+]1", "proton_affinity_kcal_per_mol": 225.7}
{"substituent": "ethyl", "molecule": "C#Cc1ccc(CC)cn1", "product": "C#Cc1ccc(CC)c[nH+]1", "proton_affinity_kcal_per_mol": 226.4}